# Electron affinities of radicals, calculated (isolated molecules, 298.15 K, machine-learned potential, ±0.4 kcal/mol)

radical	anion	electron affinity (kcal/mol)
C#CCSCC[NH]	C#CCSCC[NH-]	28.1
C#CCSCC[O]	C#CCSCC[O-]	54.3
[C]#CCSCCC	[C-]#CCSCCC	75.3
[C]#CCSCC1CC1	[C-]#CCSCC1CC1	75.9
[C]#CCSCCN	[C-]#CCSCCN	77.9
[C]#CCSCCO	[C-]#CCSCCO	80.6